# Enthalpies of isomers of C7H14N2O, calculated (isolated molecules, 298.15 K, from a machine-learned potential, ±0.5 kcal/mol)

isomer: ΔH relative to the lowest isomer listed (kcal/mol)
NC[C@H]1CCC(=O)[C@@H](N)C1: 0.0
CC(=O)N1CCCCNC1: 0.1
CC(=O)N[C@H](N)CC1CC1: 7.8
C=CCC(=O)N(C)CCN: 15.7
C1CC[C@H]2CNN[C@H]2OC1: 32.8